## Computed enthalpies of isomers (gas phase, 298.15 K)

### C9H17N3O2 (±3 kJ/mol)

| isomer | relative enthalpy (kJ/mol) |
| --- | --- |
| C[C@]1(C(N)=O)C[C@@H]2CCONC[C@H]2N1 | 187 |
| C[C@H](CNN)[C@@H](O)Cc1coc(N)c1 | 245 |
| N[C@H]1CNC[C@H]2C[C@@H]([N+](=O)[O-])CC[C@@H]21 | 303 |
| NC(=O)N(C=O)C[C@H]1CCCCCN1 | 0 |
| CC(C)(C)NC(=O)N1CC[C@H]2O[C@]21N | 92 |

### C6H7F3O4 (±2 kJ/mol)

| isomer | relative enthalpy (kJ/mol) |
| --- | --- |
| CC(=O)[C@H](O)C(=O)COC(F)(F)F | 132 |
| CC(=O)O[C@H](CC=O)OC(F)(F)F | 87 |
| CC(=O)O[C@H](CC(F)(F)F)C(=O)O | 0 |

### C10H10NOP (±1 kJ/mol)

| isomer | relative enthalpy (kJ/mol) |
| --- | --- |
| N#Cc1ccc([P@H]C[C@H]2CO2)cc1 | 0 |
| N#Cc1ccc([P@H]C[C@@H]2CO2)cc1 | 3 |

### C3H3ClF2 (±0.7 kJ/mol)

| isomer | relative enthalpy (kJ/mol) |
| --- | --- |
| FC(F)/C=C/Cl | 0 |
| FC(F)/C=C\Cl | 2 |

### C9H14N2S (±2 kJ/mol)

| isomer | relative enthalpy (kJ/mol) |
| --- | --- |
| CC(C)c1cc(S)nc(CN)c1 | 0 |
| CC1(C)Cc2sc(N)cc2CN1 | 21 |

### C8H16O (±1.7 kJ/mol)

| isomer | relative enthalpy (kJ/mol) |
| --- | --- |
| COC[C@H](C)CC1CC1 | 156 |
| CCC(=O)CC(C)(C)C | 0 |
| CC(C)(C)/C=C/CCO | 71 |
| CCCC(=O)CC(C)C | 6 |

### C8H8O3S (±2 kJ/mol)

| isomer | relative enthalpy (kJ/mol) |
| --- | --- |
| O=C(O)[C@H](O)/C=C/c1cccs1 | 48 |
| O=C(S)/C=C/[C@H](O)c1ccco1 | 154 |
| CC(=O)OCC(=S)c1ccco1 | 106 |
| O=C(/C=C\[C@H](O)S)c1ccco1 | 166 |
| O=C(O)C/C(O)=C/c1cccs1 | 21 |
| O=C(O)CO/C=C\c1cccs1 | 92 |
| CS(=O)(=O)C=C=Cc1ccco1 | 286 |
| O=C(O)CC(=O)Cc1cccs1 | 0 |
| O=C(O)CCC(=S)c1ccco1 | 63 |
| COC(=O)C(=S)Cc1ccco1 | 153 |
| COC(=O)CC(=S)c1ccco1 | 117 |
| O=C(/C=C\S)OCc1ccco1 | 123 |

### C9H6O (±1.9 kJ/mol)

| isomer | relative enthalpy (kJ/mol) |
| --- | --- |
| C#CC=C=Cc1ccco1 | 211 |
| C#CCc1ccc(C#C)o1 | 225 |
| C#Cc1cccc(C=O)c1 | 0 |
| C#Cc1ccc(C#CC)o1 | 197 |